## Bonds broken and formed (computed, gas phase, 298.15 K, bond dissociation enthalpies in kJ/mol, ±2 kJ/mol)

FC(F)(F)C1CCNCC1 + CCl -> CC(F)(F)F + ClC1CCNCC1
Broken: C-C in FC(F)(F)C1CCNCC1 423.1, C-Cl in CCl 349.7
Formed: C-C in CC(F)(F)F 430.4, C-Cl in ClC1CCNCC1 360.3
ΔH = 772.8 - 790.7 = -17.9 kJ/mol